Geometry (calculated, isolated molecules, Å, at the energy minimum):

O=Cc1nc(C(=O)C(F)F)cn1[C@@H](O)[C@H]1CCOC1, C11H12F2N2O4

Rotational constants (GHz): 0.723, 0.191, 0.166

31
O=Cc1nc(C(=O)C(F)F)cn1[C@@H](O)[C@H]1CCOC1 C11H12F2N2O4
C 1.8300 0.3222 1.2025
H -3.2794 0.8003 1.2355
C -1.6694 0.0860 0.0282
H 0.6031 -1.2439 -1.8182
O 3.4465 1.7759 0.3514
C 3.2854 0.7739 1.3410
O -0.1536 2.4367 -1.2508
H 1.4012 -0.0007 2.1485
N -0.4761 0.1774 -0.6514
C -2.9357 -3.7976 -0.8619
H 3.4671 1.1997 2.3338
C -1.3390 -1.8247 -0.8622
N -2.2060 -1.1178 -0.0875
O -0.7365 -3.8903 -1.8165
H 0.3653 1.9589 1.3069
F -2.9468 -5.1230 -1.0674
H 2.3464 3.2192 1.3394
H 2.1910 3.1841 -0.4314
H 4.0124 -0.0105 1.1520
C 0.4674 1.3161 -0.7244
F -3.8548 -3.2320 -1.6866
C -0.2635 -1.0308 -1.2179
C -2.3639 1.1499 0.7422
C -1.5614 -3.2247 -1.2373
H -0.7946 2.7404 -0.5893
H 1.2272 1.0035 -1.4410
H -3.2182 -3.5851 0.1673
H 1.7648 -0.5154 0.5080
O -2.0106 2.3134 0.7971
C 1.1235 1.5690 0.6293
C 2.2783 2.5699 0.4606

O=C(OCCl)OC[C@@H]1CO1, C5H7ClO4

Rotational constants (GHz): 4.418, 0.424, 0.417

17
O=C(OCCl)OC[C@@H]1CO1 C5H7ClO4
O 0.9235 -1.2941 0.2454
Cl 3.3751 -1.3103 2.5584
O 0.4030 0.9017 0.3691
H -2.8455 0.1567 -2.8105
H -1.7417 1.6165 -2.9703
C 0.8133 -0.2629 0.8495
O 1.0796 -0.0878 2.1576
H -1.4311 -0.7206 -0.9309
O -2.3886 1.1707 -0.9972
H 1.1887 -2.1290 2.4125
C -2.1168 0.8106 -2.3514
H 0.0781 1.9290 -1.3263
C -1.2885 0.3010 -1.2609
C 0.0671 0.8843 -1.0303
C 1.6180 -1.2131 2.8001
H 1.4397 -1.0762 3.8578
H 0.8258 0.3232 -1.5727

C[Si](C)(C)c1cc(C(=O)n2cccc2F)on1, C11H13FN2O2Si

Rotational constants (GHz): 1.115, 0.201, 0.186

30
C[Si](C)(C)c1cc(C(=O)n2cccc2F)on1 C11H13FN2O2Si
C 4.4217 1.9239 0.1866
H -2.1050 -3.4682 -0.0694
Si -2.7309 -1.1219 0.3337
N 0.0152 -1.3502 -0.0396
C 5.3143 1.6454 -0.7978
H -4.2512 -1.5897 2.2254
H 6.3657 1.8686 -0.7686
H -4.8320 -0.1159 -0.4871
F 2.2709 0.4797 -2.1461
O 1.2128 -0.6356 0.0184
C -3.7774 0.1612 -0.5217
C 3.3278 0.9002 -1.4766
N 3.1716 1.4458 -0.2125
H -2.5843 -1.9977 2.6391
C 2.0277 1.5851 0.5804
C -0.9486 -0.5115 0.2776
H -2.5182 -2.6641 -1.5789
H -3.4917 0.2668 -1.5686
C 0.9250 0.6250 0.3742
C -2.7976 -2.7643 -0.5301
H 5.0054 0.6810 -2.8247
H -3.6765 1.1376 -0.0456
H -0.9178 1.6758 0.8641
C -0.4077 0.7781 0.5652
H 4.5246 2.3819 1.1519
C 4.6159 1.0004 -1.8758
C -3.2131 -1.2684 2.1276
H -3.8014 -3.1887 -0.4829
O 1.9633 2.4337 1.4365
H -3.1083 -0.3139 2.6452

CC(C)C[P@@](C)c1cccc2cccc(NCc3cnccn3)c12, C20H24N3P

Rotational constants (GHz): 0.282, 0.193, 0.129

48
CC(C)C[P@@](C)c1cccc2cccc(NCc3cnccn3)c12 C20H24N3P
H -3.3480 -0.6209 2.8509
H 5.4294 2.4559 0.1422
H 0.8046 2.6788 1.5799
C -2.7744 -0.6942 -3.4852
C 0.8922 -0.7831 -3.8235
C 0.3649 -1.1023 -1.4641
C -1.1247 0.8243 1.2521
C -1.0914 0.8214 3.7943
C -1.0424 -0.9221 -1.7420
H 0.8904 2.6832 3.3474
C 0.2381 2.4974 2.4929
H -0.4942 1.0725 4.6713
H 3.2454 2.5117 1.3580
C -0.3013 1.0724 2.5162
H 2.3387 -1.1057 -2.2826
H 1.6477 -0.7112 -4.5934
C 1.2863 -1.0011 -2.4942
N 0.8026 -1.3610 -0.1779
H 2.2004 -2.1082 1.1093
H -0.7613 -0.5566 -5.1581
C -1.4100 -0.7699 -3.1139
C -3.4076 -0.8279 -1.1819
H -4.8007 -0.7073 -2.8246
P -1.7824 -0.8954 1.0662
C 3.5471 1.6347 0.7997
H -3.9981 0.1509 1.3969
C 3.0904 -0.4719 0.1046
H -4.0492 -1.6205 1.5837
C 4.3112 -0.4940 -0.5683
H 0.1371 -1.7935 0.4440
H 4.6101 -1.3698 -1.1322
H -0.5812 3.2188 2.5330
H -1.3857 -0.2246 3.8858
H -1.9953 1.4349 3.8190
H -4.2087 -0.8165 -0.4604
C 4.7628 1.6045 0.1256
H -1.9626 1.5280 1.1935
H 2.5803 -2.4293 -0.5810
C 2.1775 -1.6771 0.1078
H -0.4882 0.9987 0.3830
H -3.0136 -0.5965 -4.5357
C -0.4332 -0.6925 -4.1369
H 0.5512 0.3900 2.4877
N 2.7060 0.6018 0.7972
C -3.7582 -0.7505 -2.5422
N 5.1572 0.5353 -0.5651
C -3.4641 -0.7219 1.7732
C -2.0951 -0.8897 -0.7520

Nc1ccc(/C=C\CCO)cc1, C10H13NO

Rotational constants (GHz): 2.008, 0.482, 0.414

25
Nc1ccc(/C=C\CCO)cc1 C10H13NO
H -1.3078 -3.4302 2.2232
H -2.5021 0.8108 0.8830
H -0.2864 -2.0206 -0.2874
C -1.0878 -2.3381 0.3770
H 2.3858 3.3493 -2.7220
H 0.9841 -0.5299 0.7078
H 0.1403 -3.8518 1.3063
H -1.6916 -3.0755 -0.1589
C -0.4996 -3.0245 1.6061
C -1.7161 0.1264 0.5802
H -0.2121 -1.3863 2.5951
H -1.7736 2.3179 -0.9063
C 1.5814 2.1120 -1.3300
C -0.7674 1.9312 -0.8066
C 0.7644 0.3242 0.0833
H -2.8992 -1.4438 1.2334
H 3.4498 2.2285 -2.1115
O 0.3193 -2.1560 2.3711
C -1.9577 -1.1820 0.7603
H 0.0760 3.4752 -2.0307
H 2.8249 0.6214 -0.4143
C -0.5540 0.7745 -0.0488
C 0.2734 2.5863 -1.4453
C 1.8124 0.9814 -0.5452
N 2.6436 2.7994 -1.9199